Conformers of C[C@@]1(C#CC(=O)O)CC[C@@H](/C(=N\O)C(F)F)C[C@H]1NC(N)=O, calculated (gas phase, atoms numbered as in the SMILES, hydrogens last, from a machine-learned potential, ±0.4 kJ/mol)

conformer,shape,ΔE (kJ/mol)
1,C4-C5-O7-H26 -180°; C9-C10-C11-N12 64°; C11-N12-O13-H32 180°; C10-C11-C14-F15 58°; C17-C18-N19-C20 -119°; C1 on C2 axial; C3 on C2 equatorial; C11 on C10 equatorial; N19 on C18 equatorial,0.0
2,C4-C5-O7-H26 -179°; C9-C10-C11-N12 -151°; C11-N12-O13-H32 179°; C10-C11-C14-F15 50°; C17-C18-N19-C20 -131°; C1 on C2 axial; C3 on C2 equatorial; C11 on C10 equatorial; N19 on C18 equatorial,7.2
3,C4-C5-O7-H26 179°; C9-C10-C11-N12 63°; C11-N12-O13-H32 -179°; C10-C11-C14-F15 58°; C17-C18-N19-C20 -133°; C1 on C2 axial; C3 on C2 equatorial; C11 on C10 equatorial; N19 on C18 equatorial,7.6
4,C4-C5-O7-H26 -179°; C9-C10-C11-N12 64°; C11-N12-O13-H32 -180°; C10-C11-C14-F15 58°; C17-C18-N19-C20 -133°; C1 on C2 axial; C3 on C2 equatorial; C11 on C10 equatorial; N19 on C18 equatorial,7.9
5,C4-C5-O7-H26 0°; C9-C10-C11-N12 -149°; C11-N12-O13-H32 179°; C10-C11-C14-F15 173°; C17-C18-N19-C20 -146°; C1 on C2 axial; C3 on C2 equatorial; C11 on C10 equatorial; N19 on C18 equatorial; hydrogen bond O7-H···O22 1.81 Å,11.7